Proton affinities (computed, gas phase, 298.15 K, machine-learned potential, ±0.02 eV):

C#CCOC(=O)CC1CCC1:

ion formed,atom,proton affinity (eV)
C#CCOC(=[OH+])CC1CCC1,O,8.752

C#CCOC(=O)CCC:

ion formed,atom,proton affinity (eV)
C#CCOC(=[OH+])CCC,O,8.612